# Calculated acidities (isolated molecules, 298.15 K, ±1.9 kJ/mol)

## CS(=O)(=O)CC1CC1

| ion formed | atom | deprotonation enthalpy (kJ/mol) |
| --- | --- | --- |
| CS(=O)(=O)[CH-]C1CC1 | C | 1536.4 |
| [CH2-]S(=O)(=O)CC1CC1 | C | 1537.0 |

## CS(=O)(=O)CCl

| ion formed | atom | deprotonation enthalpy (kJ/mol) |
| --- | --- | --- |
| CS(=O)(=O)[CH-]Cl | C | 1495.3 |
| [CH2-]S(=O)(=O)CCl | C | 1498.1 |

## CS(=O)(=O)CS(C)(=O)=O

| ion formed | atom | deprotonation enthalpy (kJ/mol) |
| --- | --- | --- |
| CS(=O)(=O)[CH-]S(C)(=O)=O | C | 1404.4 |
| [CH2-]S(=O)(=O)CS(C)(=O)=O | C | 1475.9 |

## CS(=O)(=O)C[SiH3]

| ion formed | atom | deprotonation enthalpy (kJ/mol) |
| --- | --- | --- |
| CS(=O)(=O)[CH-][SiH3] | C | 1466.7 |
| [CH2-]S(=O)(=O)C[SiH3] | C | 1521.7 |

## CS(C)(=O)=O (dimethyl sulfone)

| ion formed | atom | deprotonation enthalpy (kJ/mol) |
| --- | --- | --- |
| [CH2-]S(C)(=O)=O | C | 1540.6 |

## CC#CCS(C)=O

| ion formed | atom | deprotonation enthalpy (kJ/mol) |
| --- | --- | --- |
| CC#C[CH-]S(C)=O | C | 1518.0 |
| [CH2-]S(=O)CC#CC | C | 1566.1 |

## CC(=O)CCS(C)=O

| ion formed | atom | deprotonation enthalpy (kJ/mol) |
| --- | --- | --- |
| CC(=O)[CH-]CS(C)=O | C | 1466.7 |
| [CH2-]C(=O)CCS(C)=O | C | 1494.6 |
| [CH2-]S(=O)CCC(C)=O | C | 1550.6 |
| CC(=O)C[CH-]S(C)=O | C | 1552.8 |

## CS(=O)CBr

| ion formed | atom | deprotonation enthalpy (kJ/mol) |
| --- | --- | --- |
| CS(=O)[CH-]Br | C | 1511.1 |
| [CH2-]S(=O)CBr | C | 1533.0 |

## CS(=O)CC(C)(C)C

| ion formed | atom | deprotonation enthalpy (kJ/mol) |
| --- | --- | --- |
| [CH2-]S(=O)CC(C)(C)C | C | 1564.4 |
| CS(=O)[CH-]C(C)(C)C | C | 1570.0 |

## CS(=O)CC(F)(F)F

| ion formed | atom | deprotonation enthalpy (kJ/mol) |
| --- | --- | --- |
| CS(=O)[CH-]C(F)(F)F | C | 1480.9 |
| [CH2-]S(=O)CC(F)(F)F | C | 1531.8 |

## CS(=O)CC(F)F

| ion formed | atom | deprotonation enthalpy (kJ/mol) |
| --- | --- | --- |
| CS(=O)[CH-]C(F)F | C | 1495.3 |
| [CH2-]S(=O)CC(F)F | C | 1527.4 |

## CS(=O)CC1CCC1

| ion formed | atom | deprotonation enthalpy (kJ/mol) |
| --- | --- | --- |
| [CH2-]S(=O)CC1CCC1 | C | 1565.8 |
| CS(=O)[CH-]C1CCC1 | C | 1569.3 |